Proton affinities, computed (gas phase, 298.15 K, ±2 kJ/mol)

COCCC(=O)ON=COC(F)(F)F

ion formed	atom	proton affinity (kJ/mol)
COCCC(=[OH+])ON=COC(F)(F)F	O	865.7
COCCC(=O)O[NH+]=COC(F)(F)F	N	852.7

O=S(=O)(NCBr)c1cccc(CO)c1

ion formed	atom	proton affinity (kJ/mol)
O=S(=O)(NCBr)c1cccc(C[OH2+])c1	O	812.9
O=S(=[OH+])(NCBr)c1cccc(CO)c1	O	812.5

CSc1cc(C(C)C)ccn1

ion formed	atom	proton affinity (kJ/mol)
CSc1cc(C(C)C)cc[nH+]1	N	957.3
C[SH+]c1cc(C(C)C)ccn1	S	847.1

N#CCC(=O)NCO

ion formed	atom	proton affinity (kJ/mol)
N#CCC(=[OH+])NCO	O	836.8
[NH+]#CCC(=O)NCO	N	783.7

O=C(Nc1cnc2ccccc2c1)Nc1ccccn1

ion formed	atom	proton affinity (kJ/mol)
O=C(Nc1c[nH+]c2ccccc2c1)Nc1ccccn1	N	986.6
O=C(Nc1cnc2ccccc2c1)Nc1cccc[nH+]1	N	959.9
[OH+]=C(Nc1cnc2ccccc2c1)Nc1ccccn1	O	940.4

O=C(CS)OCOc1ccccc1

ion formed	atom	proton affinity (kJ/mol)
[OH+]=C(CS)OCOc1ccccc1	O	838.0
O=C(CS)OC[OH+]c1ccccc1	O	809.7
O=C(C[SH2+])OCOc1ccccc1	S	785.5

CCC(=O)Oc1ccccc1

ion formed	atom	proton affinity (kJ/mol)
CCC(=[OH+])Oc1ccccc1	O	841.9

CC(C)(N)CCl

ion formed	atom	proton affinity (kJ/mol)
CC(C)([NH3+])CCl	N	918.7

CC(C)(C)c1ccc(C(=O)Oc2cccc3c2CCCC3)c(Br)c1

ion formed	atom	proton affinity (kJ/mol)
CC(C)(C)c1ccc(C(=[OH+])Oc2cccc3c2CCCC3)c(Br)c1	O	898.4
CC(C)(C)c1ccc(C(=O)[OH+]c2cccc3c2CCCC3)c(Br)c1	O	818.1

N#CCC=CC(=O)CCc1ccccc1

ion formed	atom	proton affinity (kJ/mol)
N#CCC=CC(=[OH+])CCc1ccccc1	O	866.7
[NH+]#CCC=CC(=O)CCc1ccccc1	N	860.6